## Tautomeric equilibria (computed, isolated molecules, 298.15 K, ±1.5 kJ/mol)

tautomer A	tautomer B	ΔH (A to B) (kJ/mol)	ΔG (A to B) (kJ/mol)
CC(C)CNCC(=O)O	CC(C)CNC=C(O)O	90	88
CC(C)CNCC(N)=O	CC(C)CNCC(=N)O	52	55
CC(C)CNCC(N)=O	CC(C)CNC=C(N)O	89	90
CCCNCC(=O)O	CCCNC=C(O)O	90	89
CCCNCC(=O)OC	CCCNC=C(O)OC	99	98
CCCNCC(C)=O	CCCNC=C(C)O	25	26
CCCNCC(C)=O	C=C(O)CNCCC	43	47
CCCNCC(N)=O	CCCNC=C(N)O	89	89
CCCNCC(N)=O	CCCNCC(=N)O	53	54